Bonds broken and formed, computed (isolated molecules, 298.15 K, bond dissociation enthalpies in kcal/mol, ±0.6 kcal/mol)

Nc1nc2ccc(F)cc2[nH]1 + ClCl (chlorine) -> Nc1nc2c(Cl)cc(F)cc2[nH]1 + Cl (hydrogen chloride)
Broken: C-H in Nc1nc2ccc(F)cc2[nH]1 114.8, Cl-Cl in ClCl (chlorine) 57.8
Formed: C-Cl in Nc1nc2c(Cl)cc(F)cc2[nH]1 97.4, H-Cl in Cl (hydrogen chloride) 103.0
ΔH = 172.6 - 200.4 = -27.8 kcal/mol